Relaxed molecules, calculated positions (Å). Atoms in no particular order

{"atoms": ["H", "H", "H", "H", "C", "H", "C", "C", "C", "H", "C", "H", "H", "N", "H", "O", "C", "C", "H", "H", "C", "N", "H", "C"],
 "positions": [[2.661, 1.882, 2.653], [-0.97, -2.078, -2.174], [-0.544, -1.911, 2.432], [-2.451, 0.769, -1.123], [1.344, 0.389, -1.863], [2.016, 2.428, 1.102], [-0.817, -1.063, 1.807], [-0.663, -1.535, 0.367], [0.826, 1.013, 2.091], [-0.891, 1.415, -0.569], [-1.631, 0.63, -0.419], [1.298, 3.0, 2.614], [-1.853, -0.804, 2.029], [-1.058, -0.689, -0.622], [1.087, -1.17, -3.228], [-0.157, -2.617, 0.112], [-0.673, -1.05, -1.974], [0.067, 0.077, 2.043], [-1.201, -0.387, -2.657], [1.339, -1.673, -1.554], [1.75, 2.143, 2.12], [1.707, 1.45, -1.581], [-2.026, 0.723, 0.585], [0.841, -0.944, -2.191]]}

Bonds of each atom but hydrogen, with their lengths:
C5: N22 1.156, C24 1.462
C7: H3 1.088, C8 1.523, H13 1.091, C18 1.462
C8: C7 1.523, N14 1.360, O16 1.221
C9: C18 1.206, C21 1.460
C11: H4 1.090, H10 1.089, N14 1.452, H23 1.083
N14: C8 1.360, C11 1.452, C17 1.451
O16: C8 1.221
C17: H2 1.089, N14 1.451, H19 1.089, C24 1.533
C18: C7 1.462, C9 1.206
C21: H1 1.087, H6 1.090, C9 1.460, H12 1.088
N22: C5 1.156
C24: C5 1.462, H15 1.089, C17 1.533, H20 1.089

Double bond: C8=O16
Triple bonds: C5#N22, C9#C18

SMILES: CC#CCC(=O)N(C)CCC#N

Atoms in the order of the SMILES: C21, C9, C18, C7, C8, O16, N14, C11, C17, C24, C5, N22

{"atoms": ["H", "C", "H", "H", "H", "C", "O", "H", "S", "H", "H", "H", "O", "H", "C", "C", "C", "H", "H", "C", "H", "C", "C", "C", "H", "H"],
 "positions": [[1.944, 1.923, -0.983], [-0.535, 1.291, -2.228], [-1.244, 0.154, -3.845], [-0.877, 1.953, -4.18], [-1.007, -0.688, -1.603], [-0.68, 0.257, -1.159], [0.562, 0.081, -0.494], [-1.224, -0.928, 3.601], [-0.082, 2.957, -1.723], [-1.359, -2.66, 4.163], [1.533, -0.849, 1.001], [-0.533, -3.446, 1.975], [-0.343, 3.847, -2.878], [-1.432, 0.577, -0.43], [-0.855, -1.941, 3.535], [-0.361, -2.398, 2.186], [1.696, 2.703, -1.698], [2.136, 3.655, -1.413], [1.111, -2.96, 3.752], [0.552, -0.788, 0.553], [-1.451, -1.439, 0.542], [0.618, -2.119, 3.291], [-0.902, 1.117, -3.494], [-0.48, -1.498, 1.015], [1.217, -1.223, 3.223], [1.999, 2.427, -2.707]]}

Bonds of each atom but hydrogen, with their lengths:
C2: C6 1.494, S9 1.799, C23 1.330
C6: C2 1.494, H5 1.094, O7 1.420, H14 1.095
O7: C6 1.420, C20 1.361
S9: C2 1.799, O13 1.481, C17 1.796
O13: S9 1.481
C15: H8 1.080, H10 1.080, C16 1.508, C22 1.504
C16: H12 1.083, C15 1.508, C22 1.502, C24 1.482
C17: H1 1.087, S9 1.796, H18 1.087, H26 1.089
C20: O7 1.361, H11 1.080, C24 1.335
C22: C15 1.504, C16 1.502, H19 1.078, H25 1.080
C23: C2 1.330, H3 1.081, H4 1.082
C24: C16 1.482, C20 1.335, H21 1.082

Double bonds: C2=C23, S9=O13, C20=C24

SMILES: C=C(CO/C=C/C1CC1)[S@@](C)=O

Atoms in the order of the SMILES: C23, C2, C6, O7, C20, C24, C16, C22, C15, S9, C17, O13